## Computed heats of reaction (gas phase, 298.15 K, from a machine-learned potential, ±2 kJ/mol)

| reaction | type | ΔH (kJ/mol) | ΔG (kJ/mol) |
| --- | --- | --- | --- |
| CSc1ccns1 + nitric acid, O[N+](=O)[O-] = CSc1sncc1[N+](=O)[O-] + water, O | nitration of the aromatic ring with nitric acid | -101.4 | -94.9 |
| CSc1ccns1 + chlorine, ClCl = CSc1sncc1Cl + hydrogen chloride, Cl | chlorination of the aromatic ring | -109.8 | -108.5 |
| CSc1ccns1 + chlorine, ClCl = CSc1cc(Cl)ns1 + hydrogen chloride, Cl | chlorination of the aromatic ring | -121.5 | -119.3 |
| CSc1ccns1 + chlorine, ClCl = ClCSc1ccns1 + hydrogen chloride, Cl | chlorination of a saturated carbon | -107.3 | -105.2 |
| CSc1ccns1 + nitric acid, O[N+](=O)[O-] = CSc1cc([N+](=O)[O-])ns1 + water, O | nitration of the aromatic ring with nitric acid | -108.7 | -103.2 |
| CSc1ccns1 + hydrogen peroxide, OO = CS(=O)c1ccns1 + water, O | oxidation of the sulfur atom with hydrogen peroxide | -198.5 | -192.7 |